**Vibrations (computed, gas phase, harmonic)**

C#C[C@H]1[C@@H](C(=O)OC)O[C@@H](C(=O)O)[C@@](C)(CO)[C@@H]1B(O)O, C12H17BO8:

Vibrational wavenumbers, cm⁻¹: 30, 39, 51, 59, 78, 81, 98, 108, 114, 135, 151, 169, 184, 194, 203, 230, 244, 260, 274, 289, 303, 318, 324, 342, 374, 388, 408, 470, 479, 501, 530, 542, 579, 591, 604, 630, 644, 658, 666, 675, 696, 727, 780, 817, 830, 842, 849, 910, 933, 958, 974, 1000, 1011, 1037, 1046, 1059, 1077, 1082, 1110, 1142, 1159, 1169, 1185, 1187, 1201, 1221, 1246, 1250, 1303, 1306, 1319, 1336, 1339, 1358, 1371, 1395, 1404, 1407, 1420, 1430, 1433, 1451, 1482, 1491, 1497, 1502, 1506, 1517, 1788, 1821, 2171, 3012, 3029, 3033, 3041, 3046, 3048, 3067, 3098, 3123, 3149, 3149, 3184, 3460, 3763, 3826, 3837, 3894
Zero-point energy: 187.7 kcal/mol
Entropy at 298.15 K (vibrations below 60 cm^-1 counted as 60): 642.3 J/(mol K)
Rotational constants (GHz): 0.381, 0.278, 0.222

CC(=O)[C@H]1NCSC[C@H]1/N=N/c1ccc2ncnnc2c1, C13H14N6OS:

Vibrational wavenumbers, cm⁻¹: 7, 26, 32, 56, 60, 93, 124, 155, 155, 176, 200, 208, 246, 285, 303, 327, 352, 362, 404, 416, 434, 480, 485, 520, 521, 543, 573, 601, 642, 650, 675, 683, 704, 748, 788, 795, 809, 812, 842, 868, 891, 920, 925, 942, 969, 975, 987, 991, 1006, 1028, 1036, 1050, 1088, 1118, 1131, 1142, 1153, 1180, 1215, 1224, 1241, 1257, 1260, 1278, 1293, 1315, 1326, 1347, 1352, 1373, 1400, 1407, 1446, 1462, 1465, 1468, 1476, 1477, 1504, 1518, 1548, 1576, 1613, 1666, 1772, 3002, 3046, 3052, 3053, 3080, 3119, 3124, 3125, 3168, 3206, 3208, 3216, 3227, 3497
Zero-point energy: 168.8 kcal/mol
Entropy at 298.15 K (vibrations below 60 cm^-1 counted as 60): 580.8 J/(mol K)
Rotational constants (GHz): 0.594, 0.131, 0.122

CC(=O)[C@H]1NCSC[C@@H]1/N=N/c1ccc2ncnnc2c1, C13H14N6OS:

Vibrational wavenumbers, cm⁻¹: 13, 34, 51, 60, 73, 89, 127, 146, 161, 168, 180, 206, 239, 245, 302, 324, 347, 383, 404, 415, 420, 448, 484, 502, 524, 556, 567, 586, 624, 644, 674, 682, 700, 786, 794, 795, 810, 839, 861, 870, 884, 918, 936, 952, 969, 984, 987, 1005, 1008, 1028, 1040, 1063, 1100, 1124, 1144, 1154, 1155, 1164, 1186, 1202, 1245, 1257, 1260, 1277, 1305, 1315, 1322, 1325, 1360, 1388, 1408, 1410, 1447, 1468, 1470, 1475, 1477, 1482, 1501, 1518, 1549, 1575, 1612, 1667, 1777, 3037, 3045, 3055, 3057, 3070, 3117, 3119, 3128, 3165, 3206, 3209, 3211, 3225, 3500
Zero-point energy: 168.9 kcal/mol
Entropy at 298.15 K (vibrations below 60 cm^-1 counted as 60): 582.2 J/(mol K)
Rotational constants (GHz): 0.694, 0.124, 0.114

O=C(N[C@H]1CCCC[C@H]1OC(F)(F)F)[C@H]1CO[C@@H]2CCSCC[C@@H]21, C16H24F3NO3S:

Vibrational wavenumbers, cm⁻¹: 6, 18, 26, 30, 45, 55, 76, 90, 102, 139, 151, 163, 194, 196, 218, 230, 240, 256, 276, 282, 314, 360, 375, 385, 394, 431, 446, 458, 463, 482, 518, 555, 580, 616, 634, 651, 660, 670, 678, 704, 737, 756, 768, 777, 814, 831, 869, 873, 886, 893, 910, 927, 930, 944, 968, 990, 1001, 1013, 1025, 1032, 1052, 1063, 1073, 1078, 1092, 1100, 1105, 1126, 1138, 1140, 1157, 1180, 1181, 1187, 1205, 1222, 1226, 1234, 1251, 1252, 1260, 1279, 1284, 1294, 1299, 1315, 1320, 1326, 1330, 1345, 1353, 1366, 1374, 1378, 1382, 1386, 1388, 1396, 1403, 1404, 1418, 1424, 1434, 1476, 1481, 1486, 1490, 1493, 1497, 1500, 1508, 1517, 1546, 1736, 2982, 3003, 3025, 3026, 3038, 3040, 3042, 3044, 3046, 3058, 3066, 3067, 3070, 3083, 3087, 3088, 3090, 3095, 3100, 3101, 3105, 3116, 3117, 3632
Zero-point energy: 251.9 kcal/mol
Entropy at 298.15 K (vibrations below 60 cm^-1 counted as 60): 662.5 J/(mol K)
Rotational constants (GHz): 0.433, 0.090, 0.081

CP(C)c1cc(S(C)(=O)=O)on1, C6H10NO3PS:

Vibrational wavenumbers, cm⁻¹: 27, 41, 83, 98, 135, 175, 193, 201, 208, 236, 258, 280, 314, 349, 370, 433, 462, 506, 573, 657, 682, 689, 735, 783, 832, 845, 884, 892, 926, 967, 970, 979, 984, 1003, 1084, 1189, 1234, 1321, 1336, 1355, 1374, 1400, 1438, 1458, 1463, 1463, 1465, 1476, 1478, 1593, 3035, 3042, 3061, 3128, 3131, 3132, 3143, 3167, 3180, 3283
Zero-point energy: 101.8 kcal/mol
Entropy at 298.15 K (vibrations below 60 cm^-1 counted as 60): 485.2 J/(mol K)
Rotational constants (GHz): 1.916, 0.347, 0.324

CN(C)CC(=O)OCC(C)(C)C, C9H19NO2:

Vibrational wavenumbers, cm⁻¹: 20, 44, 58, 89, 126, 173, 175, 222, 228, 241, 247, 265, 271, 277, 335, 354, 380, 411, 411, 412, 472, 536, 581, 722, 780, 858, 922, 940, 955, 958, 962, 965, 991, 1028, 1067, 1078, 1083, 1107, 1123, 1188, 1199, 1226, 1242, 1260, 1312, 1326, 1338, 1365, 1388, 1402, 1403, 1412, 1437, 1442, 1450, 1476, 1486, 1488, 1493, 1495, 1499, 1502, 1513, 1518, 1521, 1529, 1535, 1793, 2999, 3004, 3027, 3029, 3032, 3041, 3047, 3077, 3078, 3087, 3096, 3100, 3103, 3106, 3110, 3111, 3113, 3120, 3123
Zero-point energy: 173.7 kcal/mol
Entropy at 298.15 K (vibrations below 60 cm^-1 counted as 60): 502.4 J/(mol K)
Rotational constants (GHz): 2.289, 0.370, 0.369